## Reaction enthalpies from bond strengths (computed, isolated molecules, 298.15 K, bond dissociation enthalpies in kJ/mol, from a machine-learned potential, ±3 kJ/mol)

CC(=O)c1ccc2c(CO)c[nH]c2c1 + N → NO + CC(=O)c1ccc2c(C)c[nH]c2c1: ΔH 150.1 kJ/mol
  broken: O-C in CC(=O)c1ccc2c(CO)c[nH]c2c1 341.8, N-H in N 448.6
  formed: O-N in NO 265.9, C-H in CC(=O)c1ccc2c(C)c[nH]c2c1 374.4